Electron affinities of radicals (computed, gas phase, 298.15 K, ±1.9 kJ/mol)

radical                 anion                    electron affinity (kJ/mol)
[O]S(=O)(=O)CBr         O=S(=O)([O-])CBr         474.4
O=S(=O)(O)[CH]Br        O=S(=O)(O)[CH-]Br        258.7
[O]S(=O)(=O)CC(F)(F)F   O=S(=O)([O-])CC(F)(F)F   483.8
O=S(=O)(O)[CH]C(F)(F)F  O=S(=O)(O)[CH-]C(F)(F)F  319.6
[O]S(=O)(=O)CC1CC1      O=S(=O)([O-])CC1CC1      433.1
O=S(=O)(O)[CH]C1CC1     O=S(=O)(O)[CH-]C1CC1     204.9